# Calculated electron affinities of radicals (isolated molecules, 298.15 K, ±0.02 eV)

radical,anion,electron affinity (eV)
[CH2]S(=O)c1cc(=O)c2ccccc2o1,[CH2-]S(=O)c1cc(=O)c2ccccc2o1,2.482
[C]#Cc1cc(=O)c2ccccc2o1,[C-]#Cc1cc(=O)c2ccccc2o1,4.002